Geometry, computed (gas phase, Å, at the energy minimum)

c1cc(Cc2nnc[nH]2)c2n[nH]cc2c1, C10H9N5

Rotational constants (GHz): 1.178, 0.450, 0.356

24
c1cc(Cc2nnc[nH]2)c2n[nH]cc2c1
C -0.877 0.383 0.155
N 2.605 -2.019 -1.102
C 2.211 -2.854 0.853
N 3.142 -2.752 -0.057
N 1.075 -2.224 0.452
C 1.375 -1.715 -0.773
C 0.418 -0.935 -1.610
N -2.108 -0.120 1.796
C -1.327 1.610 0.719
H -2.698 1.783 2.510
C 0.349 1.581 -1.484
H 0.918 -0.734 -2.555
H -1.258 3.787 0.585
H 0.246 3.737 -1.369
C -0.023 0.361 -0.983
H 0.998 1.611 -2.349
H 2.311 -3.364 1.794
C -2.133 1.224 1.786
N -1.363 -0.679 0.830
H -0.460 -1.551 -1.816
C -0.922 2.850 0.166
H -2.591 -0.723 2.438
H 0.200 -2.074 0.935
C -0.090 2.814 -0.918

c1cc(Cc2nnn[nH]2)c2cccnc2c1, C11H9N5

Rotational constants (GHz): 0.939, 0.417, 0.331

25
c1cc(Cc2nnn[nH]2)c2cccnc2c1
C 1.276 1.008 -0.360
C -0.000 0.772 0.205
C 0.731 -1.450 1.212
C -1.006 1.745 -0.024
N 0.255 -2.501 -1.022
C 1.479 2.147 -1.092
N 2.308 -2.560 -0.396
H 0.349 -2.175 1.931
H -0.729 -2.317 -1.112
N 2.163 -3.154 -1.614
H -1.819 -1.414 2.070
H 2.438 2.358 -1.542
H 0.557 3.958 -1.833
N 0.936 -3.121 -2.002
C 0.409 3.053 -1.258
C -0.313 -0.387 0.978
C 1.107 -2.162 -0.043
N -0.790 2.876 -0.752
H 2.081 0.298 -0.224
H -3.044 2.315 0.323
C -2.582 0.437 1.254
H -3.569 0.289 1.668
C -1.581 -0.536 1.481
C -2.302 1.554 0.517
H 1.646 -1.034 1.633

c1cc(/N=N/[C@]23CCC[C@@H]2[C@@H]2NCC[C@@H]2CC3)ccn1, C16H22N4

Rotational constants (GHz): 0.530, 0.256, 0.209

42
c1cc(/N=N/[C@]23CCC[C@@H]2[C@@H]2NCC[C@@H]2CC3)ccn1
H 2.797 0.024 1.656
H 2.566 -2.253 1.055
C 3.008 -0.413 -4.050
C 2.874 -0.611 -2.680
C -0.390 -0.954 1.578
H 1.807 -0.210 3.097
C 1.973 0.183 -1.987
H -2.635 0.663 2.503
C 1.796 -1.942 1.758
H 0.957 2.035 -4.611
H -3.983 -0.885 -0.699
N 0.798 0.376 -0.098
C 1.485 1.281 -4.041
H 0.570 1.807 -2.161
C -1.278 1.800 1.277
N -1.915 -0.730 -0.429
H -0.073 -3.111 1.595
H 0.782 2.300 1.734
H -0.023 1.366 2.989
H -3.591 1.906 0.168
C -2.318 0.689 1.457
H -3.224 0.387 -1.643
H -1.189 -0.143 -0.826
C 0.081 1.481 1.907
C -3.222 -0.105 -0.672
H 3.692 -1.024 -4.624
H 3.447 -1.363 -2.159
H 1.950 -2.499 2.681
H -2.450 -1.457 1.427
H -1.136 1.986 0.211
H -0.513 -0.972 2.669
H 0.403 -2.312 0.105
H -4.448 0.614 0.994
N 1.866 -0.042 -0.578
C -3.510 0.872 0.505
N 2.335 0.515 -4.734
C 1.262 1.159 -2.677
C 1.876 -0.418 2.028
C 0.640 0.173 1.356
H -1.675 2.724 1.701
C -1.775 -0.691 1.026
C 0.381 -2.208 1.190

c1cc(/N=N/[C@]23CCO[C@@H]2O[C@H]2CCC[C@H]2C3)ccn1, C15H19N3O2

Rotational constants (GHz): 0.668, 0.210, 0.186

39
c1cc(/N=N/[C@]23CCO[C@@H]2O[C@H]2CCC[C@H]2C3)ccn1
C 1.841 -1.092 2.286
H -1.116 2.197 -2.897
O 0.328 1.691 -0.852
N 2.743 -0.812 4.908
C -1.482 -0.633 -0.838
H 2.282 -1.187 -3.030
C 0.768 -1.811 -1.568
C -3.106 1.689 -2.119
C 2.520 -2.127 2.910
C -1.924 0.715 -0.245
C 0.032 -0.736 -0.782
H -1.785 -0.712 -1.885
H 1.979 1.095 4.842
C -1.749 2.411 -2.038
H 2.939 -1.485 -1.404
H 0.187 -2.071 -2.452
H -1.965 -1.449 -0.297
C 2.088 -1.104 -1.959
C 2.111 0.183 4.275
H -4.023 0.275 -0.699
H 2.710 -3.052 2.384
C 2.935 -1.941 4.223
O 1.946 0.285 -1.614
C 0.577 0.502 -1.509
N 0.432 -0.618 0.625
H 1.140 0.928 2.493
H -1.861 0.645 0.838
C -1.080 1.918 -0.733
C -3.324 1.111 -0.714
H 0.113 0.513 -2.513
H 0.945 -2.708 -0.981
N 1.431 -1.293 0.931
H -1.147 2.698 0.023
H -3.915 2.350 -2.422
H -3.063 0.883 -2.851
H 3.453 -2.733 4.747
C 1.637 0.099 2.973
H -1.871 3.492 -2.001
H -3.724 1.885 -0.055

c1cc(/N=N/[C@]23CCO[C@@H]2O[C@H]2CCC[C@@H]2C3)ccn1, C15H19N3O2

Rotational constants (GHz): 0.546, 0.232, 0.191

39
c1cc(/N=N/[C@]23CCO[C@@H]2O[C@H]2CCC[C@@H]2C3)ccn1
H 2.532 0.078 0.567
H -0.881 0.397 -3.092
H -2.904 0.031 1.333
C -1.373 0.899 -2.264
C -2.023 -0.601 1.177
C -2.127 -1.803 2.107
N 0.407 -0.112 -0.802
H -1.385 -2.547 1.813
C 2.496 -0.110 -1.573
H 4.964 -0.475 0.687
H -0.301 0.357 3.893
N 5.207 -0.716 -1.340
C -1.793 -1.234 3.511
C -1.170 0.162 3.268
H -1.102 -1.890 4.037
H -1.897 0.954 3.449
C -1.163 1.549 -0.039
C 3.261 -0.355 -2.704
C -1.845 -0.851 -0.325
C -0.911 2.368 -2.119
C 4.455 -0.448 -0.267
H 5.227 -0.883 -3.388
H -2.243 1.774 0.015
H -0.045 2.593 -2.735
H -2.452 0.840 -2.401
O -0.512 2.552 -0.751
O -0.636 1.452 1.242
H 2.815 -0.308 -3.686
C -1.005 0.289 -0.918
H 0.067 -0.442 1.611
C 3.102 -0.144 -0.323
H -1.718 3.063 -2.356
N 1.120 0.225 -1.763
H -1.334 -1.800 -0.497
H -2.685 -1.154 4.128
H -2.812 -0.904 -0.826
C -0.839 0.146 1.789
C 4.604 -0.668 -2.530
H -3.103 -2.284 2.070